Calculated proton affinities (gas phase, 298.15 K, machine-learned potential, ±0.5 kcal/mol):

**CN(C)CCO[N+](=O)[O-]**

ion formed,atom,proton affinity (kcal/mol)
C[NH+](C)CCO[N+](=O)[O-],N,223.7

**COCC(C)O[N+](=O)[O-]**

ion formed,atom,proton affinity (kcal/mol)
C[OH+]CC(C)O[N+](=O)[O-],O,195.9

**COCCCO[N+](=O)[O-]**

ion formed,atom,proton affinity (kcal/mol)
C[OH+]CCCO[N+](=O)[O-],O,197.6

**NC(=O)CCO[N+](=O)[O-]**

ion formed,atom,proton affinity (kcal/mol)
NC(=[OH+])CCO[N+](=O)[O-],O,206.6

**O=CCCO[N+](=O)[O-]**

ion formed,atom,proton affinity (kcal/mol)
O=[N+]([O-])OCCC=[OH+],O,186.4

**O=[N+]([O-])OCCB(O)O**

ion formed,atom,proton affinity (kcal/mol)
O=[N+]([O-])OCCB(O)[OH2+],O,186.0

**O=[N+]([O-])OCCCCO**

ion formed,atom,proton affinity (kcal/mol)
O=[N+]([O-])OCCCC[OH2+],O,194.8